Relaxed molecules: computed positions (Å); atoms in the order of the SMILES, hydrogens last

# O=[N+]([O-])c1ccc(/C=C/C=C/C=C\C(F)F)cc1

Angles: O1–N2–O3 125°, O1–N2–C4 118°, O3–N2–C4 118°, N2–C4–C5 119°, N2–C4–C18 119°, C5–C4–C18 122°, C4–C5–C6 118°, C5–C6–C7 121°, C6–C7–C8 119°, C6–C7–C17 118°, C8–C7–C17 123°, C7–C8–C9 126°, C8–C9–C10 123°, C9–C10–C11 124°, C10–C11–C12 122°, C11–C12–C13 127°, C12–C13–C14 125°, C13–C14–F15 110°, C13–C14–F16 110°, F15–C14–F16 106°, C7–C17–C18 121°, C4–C18–C17 119°

O1: at (-5.299, 0.807, -4.361)
N2: at (-4.312, 1.454, -4.044)
O3: at (-4.041, 2.568, -4.469)
C4: at (-3.385, 0.851, -3.081)
C5: at (-3.657, -0.414, -2.591)
C6: at (-2.770, -0.973, -1.682)
C7: at (-1.628, -0.283, -1.259)
C8: at (-0.743, -0.922, -0.289)
C9: at (0.308, -0.352, 0.333)
C10: at (1.126, -1.056, 1.288)
C11: at (2.165, -0.495, 1.939)
C12: at (2.962, -1.235, 2.895)
C13: at (4.005, -0.779, 3.607)
C14: at (4.544, 0.602, 3.544)
F15: at (4.540, 1.154, 4.790)
F16: at (5.846, 0.574, 3.142)
C17: at (-1.386, 0.994, -1.787)
C18: at (-2.258, 1.566, -2.696)
H19: at (-4.542, -0.938, -2.917)
H20: at (-2.966, -1.961, -1.288)
H21: at (-0.980, -1.953, -0.047)
H22: at (0.566, 0.682, 0.135)
H23: at (0.875, -2.093, 1.487)
H24: at (2.407, 0.541, 1.734)
H25: at (2.671, -2.269, 3.041)
H26: at (4.525, -1.434, 4.293)
H27: at (4.008, 1.277, 2.883)
H28: at (-0.504, 1.544, -1.494)
H29: at (-2.083, 2.546, -3.110)

# CC#C[C@@H]1C=C(Oc2ccccc2)C1

Angles: C1–C2–C3 180°, C2–C3–C4 179°, C3–C4–C5 117°, C3–C4–C14 116°, C5–C4–C14 87°, C4–C5–C6 92°, C5–C6–O7 137°, C5–C6–C14 97°, O7–C6–C14 126°, C6–O7–C8 115°, O7–C8–C9 118°, O7–C8–C13 120°, C9–C8–C13 121°, C8–C9–C10 119°, C9–C10–C11 120°, C10–C11–C12 120°, C11–C12–C13 120°, C8–C13–C12 119°, C4–C14–C6 84°

C1: at (3.359, 0.727, 3.982)
C2: at (2.263, 0.062, 3.281)
C3: at (1.360, -0.494, 2.706)
C4: at (0.274, -1.160, 1.998)
C5: at (0.200, -0.936, 0.490)
C6: at (-1.002, -0.355, 0.589)
O7: at (-1.918, 0.165, -0.256)
C8: at (-1.523, 0.231, -1.585)
C9: at (-2.254, -0.482, -2.521)
C10: at (-1.907, -0.389, -3.865)
C11: at (-0.837, 0.409, -4.258)
C12: at (-0.116, 1.119, -3.305)
C13: at (-0.456, 1.037, -1.960)
C14: at (-1.129, -0.452, 2.077)
H15: at (4.240, 0.795, 3.346)
H16: at (3.633, 0.176, 4.879)
H17: at (3.075, 1.736, 4.276)
H18: at (0.220, -2.208, 2.292)
H19: at (0.882, -1.165, -0.312)
H20: at (-3.079, -1.096, -2.191)
H21: at (-2.470, -0.942, -4.602)
H22: at (-0.569, 0.476, -5.303)
H23: at (0.711, 1.746, -3.608)
H24: at (0.090, 1.585, -1.207)
H25: at (-1.938, -1.079, 2.449)
H26: at (-1.110, 0.496, 2.611)

# C/C(=C\C(=O)O)c1ccc(C#N)cc1

Angles: C1–C2–C3 125°, C1–C2–C7 117°, C3–C2–C7 119°, C2–C3–C4 126°, C3–C4–O5 128°, C3–C4–O6 110°, O5–C4–O6 122°, C2–C7–C8 120°, C2–C7–C14 121°, C8–C7–C14 119°, C7–C8–C9 121°, C8–C9–C10 120°, C9–C10–C11 120°, C9–C10–C13 120°, C11–C10–C13 120°, C10–C11–N12 180°, C10–C13–C14 120°, C7–C14–C13 121°

C1: at (0.963, -1.175, -1.828)
C2: at (0.666, 0.016, -0.966)
C3: at (1.092, 1.268, -1.220)
C4: at (1.928, 1.674, -2.362)
O5: at (2.299, 0.998, -3.291)
O6: at (2.251, 2.984, -2.260)
C7: at (-0.179, -0.220, 0.229)
C8: at (-1.170, -1.206, 0.200)
C9: at (-1.985, -1.430, 1.299)
C10: at (-1.805, -0.678, 2.460)
C11: at (-2.636, -0.913, 3.604)
N12: at (-3.311, -1.101, 4.526)
C13: at (-0.806, 0.298, 2.510)
C14: at (-0.005, 0.520, 1.404)
H15: at (0.119, -1.376, -2.491)
H16: at (1.831, -1.005, -2.454)
H17: at (1.111, -2.057, -1.208)
H18: at (0.801, 2.078, -0.568)
H19: at (2.783, 3.187, -3.039)
H20: at (-1.317, -1.795, -0.693)
H21: at (-2.757, -2.185, 1.266)
H22: at (-0.658, 0.864, 3.419)
H23: at (0.784, 1.256, 1.460)